Geometry and vibrations (computed, gas phase, Å, at the energy minimum)

**C=C/C=C(/B(O)O)C(=O)CCO, C7H11BO4**

Vibrational wavenumbers, cm⁻¹: 32, 81, 99, 106, 145, 157, 172, 179, 193, 239, 287, 327, 346, 383, 437, 446, 536, 581, 587, 609, 686, 706, 772, 793, 894, 942, 953, 965, 975, 991, 1029, 1045, 1055, 1092, 1127, 1150, 1190, 1225, 1271, 1303, 1322, 1348, 1375, 1391, 1425, 1441, 1459, 1475, 1524, 1612, 1670, 1731, 3046, 3060, 3101, 3118, 3147, 3152, 3202, 3244, 3669, 3860, 3873
Zero-point energy: 114.9 kcal/mol
Entropy at 298.15 K (vibrations below 60 cm^-1 counted as 60): 471.9 J/(mol K)
Rotational constants (GHz): 1.208, 0.661, 0.454

23
C7H11BO4
C -0.71 3.16 2.50
C -0.21 2.12 1.82
C -1.04 1.34 0.92
C -0.66 0.28 0.17
B -1.73 -0.42 -0.75
O -1.56 -1.59 -1.40
O -2.94 0.21 -0.87
C 0.74 -0.21 0.22
O 1.34 -0.39 1.27
C 1.46 -0.47 -1.09
C 2.05 -1.86 -1.11
O 0.95 -2.77 -1.15
H -1.75 3.45 2.39
H -0.10 3.74 3.17
H 0.82 1.83 1.96
H -2.06 1.67 0.82
H -0.71 -2.05 -1.27
H -3.54 -0.31 -1.41
H 2.27 0.26 -1.16
H 0.81 -0.33 -1.95
H 2.69 -2.01 -1.98
H 2.64 -2.02 -0.20
H 1.24 -3.64 -0.87

**C#CC[C@@](N)(O)NC(C)=O, C6H10N2O2**

Vibrational wavenumbers, cm⁻¹: 36, 57, 86, 122, 154, 222, 252, 324, 329, 358, 388, 414, 456, 508, 515, 598, 641, 644, 657, 664, 696, 850, 874, 943, 973, 984, 1020, 1051, 1064, 1134, 1166, 1244, 1284, 1326, 1370, 1406, 1452, 1476, 1480, 1496, 1547, 1666, 1718, 2178, 3060, 3061, 3110, 3143, 3156, 3464, 3513, 3603, 3624, 3645
Zero-point energy: 101.8 kcal/mol
Entropy at 298.15 K (vibrations below 60 cm^-1 counted as 60): 433.3 J/(mol K)
Rotational constants (GHz): 1.661, 1.111, 0.853

20
C6H10N2O2
C -0.84 2.37 1.81
C -0.16 2.00 0.89
C 0.68 1.54 -0.21
C 0.02 0.44 -1.06
N -1.18 0.93 -1.66
O 0.93 0.02 -2.05
N -0.37 -0.69 -0.23
C 0.54 -1.52 0.33
C 0.01 -2.51 1.33
O 1.73 -1.48 0.04
H -1.45 2.70 2.62
H 1.61 1.13 0.18
H 0.94 2.37 -0.87
H -1.44 0.30 -2.41
H -1.03 1.84 -2.06
H 1.59 -0.51 -1.58
H -1.30 -0.65 0.14
H 0.37 -3.50 1.06
H 0.42 -2.26 2.31
H -1.07 -2.51 1.39

**Cc1ncc(Oc2nc([N+](=O)[O-])nn2C(=O)CO)s1, C8H7N5O5S**

Vibrational wavenumbers, cm⁻¹: 16, 27, 30, 53, 62, 66, 83, 99, 115, 162, 174, 189, 250, 269, 306, 330, 331, 352, 369, 374, 453, 500, 504, 546, 570, 606, 638, 643, 655, 713, 727, 777, 788, 792, 827, 859, 892, 984, 1019, 1025, 1028, 1057, 1146, 1180, 1191, 1214, 1248, 1264, 1299, 1330, 1331, 1340, 1401, 1413, 1433, 1473, 1486, 1487, 1490, 1533, 1570, 1578, 1617, 1626, 1819, 3043, 3051, 3078, 3121, 3155, 3242, 3767
Zero-point energy: 107.5 kcal/mol
Entropy at 298.15 K (vibrations below 60 cm^-1 counted as 60): 582.1 J/(mol K)
Rotational constants (GHz): 0.478, 0.223, 0.152

26
C8H7N5O5S
C 3.16 -4.25 0.32
C 2.05 -3.38 -0.16
N 1.22 -3.72 -1.11
C 0.30 -2.73 -1.33
C 0.45 -1.64 -0.54
O -0.40 -0.55 -0.67
C -0.26 0.50 0.10
N 0.61 0.71 1.05
C 0.26 1.95 1.46
N 0.98 2.62 2.54
O 0.63 3.76 2.81
O 1.86 1.98 3.08
N -0.73 2.54 0.86
N -1.10 1.58 -0.05
C -2.18 1.80 -0.93
O -2.50 0.96 -1.73
C -2.86 3.14 -0.80
O -3.90 3.24 -1.72
S 1.78 -1.82 0.54
H 2.98 -4.59 1.34
H 4.12 -3.72 0.30
H 3.22 -5.12 -0.33
H -0.46 -2.84 -2.09
H -3.22 3.24 0.23
H -2.12 3.92 -0.95
H -3.92 2.42 -2.22